## Bond strengths, computed (isolated molecules, 298.15 K, some bonds left out, ±2 kJ/mol)

### CCC1(C(F)(F)F)OC(F)(S(N)(=O)=O)OC1(N(C)C)S(C)(=O)=O

bond,radicals formed,bond dissociation enthalpy (kJ/mol)
C-F,CCC1([C](F)F)OC(F)(S(N)(=O)=O)OC1(N(C)C)S(C)(=O)=O + [F] (fluorine atom),513.8
C-F,CCC1(C(F)(F)F)O[C](S(N)(=O)=O)OC1(N(C)C)S(C)(=O)=O + [F] (fluorine atom),475.3
N-H,CCC1(C(F)(F)F)OC(F)(S([NH])(=O)=O)OC1(N(C)C)S(C)(=O)=O + [H] (hydrogen atom),461.6
C-H,[CH2]S(=O)(=O)C1(N(C)C)OC(F)(S(N)(=O)=O)OC1(CC)C(F)(F)F + [H] (hydrogen atom),436.0
C-H,[CH2]CC1(C(F)(F)F)OC(F)(S(N)(=O)=O)OC1(N(C)C)S(C)(=O)=O + [H] (hydrogen atom),428.1
C-H,C[CH]C1(C(F)(F)F)OC(F)(S(N)(=O)=O)OC1(N(C)C)S(C)(=O)=O + [H] (hydrogen atom),406.1
C-H,[CH2]N(C)C1(S(C)(=O)=O)OC(F)(S(N)(=O)=O)OC1(CC)C(F)(F)F + [H] (hydrogen atom),384.0
C-C,[CH3] (methyl radical) + [CH2]C1(C(F)(F)F)OC(F)(S(N)(=O)=O)OC1(N(C)C)S(C)(=O)=O,370.8
C-C,CC[C]1OC(F)(S(N)(=O)=O)OC1(N(C)C)S(C)(=O)=O + F[C](F)F,337.9
C-C,[CH2]C (ethyl radical) + CN(C)C1(S(C)(=O)=O)OC(F)(S(N)(=O)=O)O[C]1C(F)(F)F,337.0
N-S,CCC1(C(F)(F)F)OC(F)([S](=O)=O)OC1(N(C)C)S(C)(=O)=O + [NH2] (amino radical),334.4
C-N,CCC1(C(F)(F)F)OC(F)(S(N)(=O)=O)OC1([N]C)S(C)(=O)=O + [CH3] (methyl radical),314.1
C-N,CCC1(C(F)(F)F)OC(F)(S(N)(=O)=O)O[C]1S(C)(=O)=O + C[N]C,301.7
C-S,CCC1(C(F)(F)F)O[C](F)OC1(N(C)C)S(C)(=O)=O + N[S](=O)=O,295.8
C-S,CCC1(C(F)(F)F)OC(F)(S(N)(=O)=O)O[C]1N(C)C + C[S](=O)=O,220.1

### CCC1(C(N)=O)CC1

bond,radicals formed,bond dissociation enthalpy (kJ/mol)
N-H,CCC1(C([NH])=O)CC1 + [H] (hydrogen atom),464.3
C-H,CCC1(C(N)=O)[CH]C1 + [H] (hydrogen atom),456.6
C-H,[CH2]CC1(C(N)=O)CC1 + [H] (hydrogen atom),419.7
C-N,CCC1([C]=O)CC1 + [NH2] (amino radical),406.8
C-C,[CH2]C (ethyl radical) + NC(=O)[C]1CC1,403.5
C-H,C[CH]C1(C(N)=O)CC1 + [H] (hydrogen atom),403.0
C-C,CC[C]1CC1 + N[C]=O,400.2
C-C,[CH3] (methyl radical) + [CH2]C1(C(N)=O)CC1,361.6

### CCC1(C(N)=O)CCCC([N+](=O)[O-])C1

bond,radicals formed,bond dissociation enthalpy (kJ/mol)
N-H,CCC1(C([NH])=O)CCCC([N+](=O)[O-])C1 + [H] (hydrogen atom),468.4
C-H,[CH2]CC1(C(N)=O)CCCC([N+](=O)[O-])C1 + [H] (hydrogen atom),423.6
C-H,CCC1(C(N)=O)CC[CH]C([N+](=O)[O-])C1 + [H] (hydrogen atom),422.0
C-H,CCC1(C(N)=O)[CH]C([N+](=O)[O-])CCC1 + [H] (hydrogen atom),417.8
C-H,CCC1(C(N)=O)C[CH]CC([N+](=O)[O-])C1 + [H] (hydrogen atom),416.7
C-H,CCC1(C(N)=O)[CH]CCC([N+](=O)[O-])C1 + [H] (hydrogen atom),413.3
C-H,C[CH]C1(C(N)=O)CCCC([N+](=O)[O-])C1 + [H] (hydrogen atom),411.0
C-N,CCC1([C]=O)CCCC([N+](=O)[O-])C1 + [NH2] (amino radical),410.3
C-H,CCC1(C(N)=O)CCC[C]([N+](=O)[O-])C1 + [H] (hydrogen atom),386.9
C-C,[CH3] (methyl radical) + [CH2]C1(C(N)=O)CCCC([N+](=O)[O-])C1,378.6
C-C,CC[C]1CCCC([N+](=O)[O-])C1 + N[C]=O,352.2
C-C,[CH2]C (ethyl radical) + NC(=O)[C]1CCCC([N+](=O)[O-])C1,337.5

### CCC1(C(N)=O)OCCCC1N

bond,radicals formed,bond dissociation enthalpy (kJ/mol)
N-H,CCC1(C([NH])=O)OCCCC1N + [H] (hydrogen atom),486.4
C-H,[CH2]CC1(C(N)=O)OCCCC1N + [H] (hydrogen atom),426.6
C-N,CCC1([C]=O)OCCCC1N + [NH2] (amino radical),421.6
N-H,CCC1(C(N)=O)OCCCC1[NH] + [H] (hydrogen atom),420.3
C-H,CCC1(C(N)=O)OC[CH]CC1N + [H] (hydrogen atom),418.7
C-H,CCC1(C(N)=O)OCC[CH]C1N + [H] (hydrogen atom),414.9
C-H,C[CH]C1(C(N)=O)OCCCC1N + [H] (hydrogen atom),410.6
C-H,CCC1(C(N)=O)O[CH]CCC1N + [H] (hydrogen atom),402.9
C-H,CCC1(C(N)=O)OCCC[C]1N + [H] (hydrogen atom),376.9
C-C,[CH3] (methyl radical) + [CH2]C1(C(N)=O)OCCCC1N,375.3
C-N,CCC1(C(N)=O)[CH]CCCO1 + [NH2] (amino radical),365.5
C-C,CC[C]1OCCCC1N + N[C]=O,356.9

### CCC1(C)CCC(F)CC1C(F)(F)F

bond,radicals formed,bond dissociation enthalpy (kJ/mol)
C-F,CCC1(C)CCC(F)CC1[C](F)F + [F] (fluorine atom),525.7
C-F,CCC1(C)CC[CH]CC1C(F)(F)F + [F] (fluorine atom),482.9
C-H,[CH2]C1(CC)CCC(F)CC1C(F)(F)F + [H] (hydrogen atom),424.9
C-H,CCC1(C)CCC(F)[CH]C1C(F)(F)F + [H] (hydrogen atom),420.3
C-H,[CH2]CC1(C)CCC(F)CC1C(F)(F)F + [H] (hydrogen atom),420.3
C-H,CCC1(C)C[CH]C(F)CC1C(F)(F)F + [H] (hydrogen atom),418.4
C-H,CCC1(C)CCC(F)C[C]1C(F)(F)F + [H] (hydrogen atom),415.5
C-H,CCC1(C)[CH]CC(F)CC1C(F)(F)F + [H] (hydrogen atom),414.6
C-H,CCC1(C)CC[C](F)CC1C(F)(F)F + [H] (hydrogen atom),414.1
C-H,C[CH]C1(C)CCC(F)CC1C(F)(F)F + [H] (hydrogen atom),410.2
C-C,CCC1(C)[CH]CC(F)CC1 + F[C](F)F,405.5
C-C,[CH3] (methyl radical) + [CH2]C1(C)CCC(F)CC1C(F)(F)F,370.8
C-C,CC[C]1CCC(F)CC1C(F)(F)F + [CH3] (methyl radical),355.3
C-C,[CH2]C (ethyl radical) + C[C]1CCC(F)CC1C(F)(F)F,351.5

### CCC1(C)CCCC1

bond,radicals formed,bond dissociation enthalpy (kJ/mol)
C-H,[CH2]C1(CC)CCCC1 + [H] (hydrogen atom),424.3
C-H,[CH2]CC1(C)CCCC1 + [H] (hydrogen atom),422.8
C-H,C[CH]C1(C)CCCC1 + [H] (hydrogen atom),413.1
C-H,CCC1(C)[CH]CCC1 + [H] (hydrogen atom),405.8
C-H,CCC1(C)C[CH]CC1 + [H] (hydrogen atom),401.5
C-C,[CH3] (methyl radical) + [CH2]C1(C)CCCC1,371.1
C-C,CC[C]1CCCC1 + [CH3] (methyl radical),355.1
C-C,[CH2]C (ethyl radical) + C[C]1CCCC1,349.0

### CCC1(C)CCCCC1(SCCO)S(C)(=O)=O

bond,radicals formed,bond dissociation enthalpy (kJ/mol)
O-H,CCC1(C)CCCCC1(SCC[O])S(C)(=O)=O + [H] (hydrogen atom),442.6
C-H,[CH2]S(=O)(=O)C1(SCCO)CCCCC1(C)CC + [H] (hydrogen atom),431.2
C-H,[CH2]C1(CC)CCCCC1(SCCO)S(C)(=O)=O + [H] (hydrogen atom),421.8
C-H,[CH2]CC1(C)CCCCC1(SCCO)S(C)(=O)=O + [H] (hydrogen atom),416.3
C-H,CCC1(C)C[CH]CCC1(SCCO)S(C)(=O)=O + [H] (hydrogen atom),414.2
C-H,CCC1(C)[CH]CCCC1(SCCO)S(C)(=O)=O + [H] (hydrogen atom),412.7
C-H,CCC1(C)CC[CH]CC1(SCCO)S(C)(=O)=O + [H] (hydrogen atom),410.2
C-H,CCC1(C)CCC[CH]C1(SCCO)S(C)(=O)=O + [H] (hydrogen atom),401.0
C-H,C[CH]C1(C)CCCCC1(SCCO)S(C)(=O)=O + [H] (hydrogen atom),400.7
C-H,CCC1(C)CCCCC1(S[CH]CO)S(C)(=O)=O + [H] (hydrogen atom),391.6
C-O,[CH2]CSC1(S(C)(=O)=O)CCCCC1(C)CC + [OH] (hydroxyl radical),390.0
C-H,CCC1(C)CCCCC1(SC[CH]O)S(C)(=O)=O + [H] (hydrogen atom),389.2
C-C,[CH3] (methyl radical) + [CH2]C1(C)CCCCC1(SCCO)S(C)(=O)=O,358.9
C-C,[CH2]SC1(S(C)(=O)=O)CCCCC1(C)CC + [CH2]O,339.8
C-C,[CH2]C (ethyl radical) + C[C]1CCCCC1(SCCO)S(C)(=O)=O,316.8
C-C,CC[C]1CCCCC1(SCCO)S(C)(=O)=O + [CH3] (methyl radical),312.4
C-S,CCC1(C)CCCCC1([S])S(C)(=O)=O + [CH2]CO,300.9
C-S,CCC1(C)CCCCC1(SCCO)[S](=O)=O + [CH3] (methyl radical),268.4
C-S,CCC1(C)CCCC[C]1S(C)(=O)=O + OCC[S],265.2
C-S,CCC1(C)CCCC[C]1SCCO + C[S](=O)=O,237.5

### CCC1(CC)SC1Cl

bond,radicals formed,bond dissociation enthalpy (kJ/mol)
C-H,[CH2]CC1(CC)SC1Cl + [H] (hydrogen atom),424.6
C-H,CCC1(CC)S[C]1Cl + [H] (hydrogen atom),410.5
C-C,[CH2]C (ethyl radical) + CC[C]1SC1Cl,369.4
C-Cl,CCC1(CC)[CH]S1 + [Cl] (chlorine atom),350.1